Calculated conformers (gas phase, atoms numbered as in the SMILES, hydrogens last, ±0.1 kcal/mol):

C1C[C@H](NC[C@H]2CS[C@H]3CSCC[C@H]23)CN1:

conformer	shape	relative energy (kcal/mol)
1	C2-C3-N4-C5 174°; C3-N4-C5-C6 179°; N4-C5-C6-C7 61°; S8 on C9 equatorial; C6 on C14 equatorial	0.00
2	C2-C3-N4-C5 174°; C3-N4-C5-C6 175°; N4-C5-C6-C7 -66°; S8 on C9 equatorial; C6 on C14 equatorial	0.01
3	C2-C3-N4-C5 67°; C3-N4-C5-C6 177°; N4-C5-C6-C7 162°; S8 on C9 equatorial; C6 on C14 equatorial	1.12
4	C2-C3-N4-C5 57°; C3-N4-C5-C6 69°; N4-C5-C6-C7 51°; S8 on C9 equatorial; C6 on C14 equatorial	1.15
5	C2-C3-N4-C5 80°; C3-N4-C5-C6 -87°; N4-C5-C6-C7 167°; S8 on C9 equatorial; C6 on C14 equatorial	2.39

C1C[C@H](NC[C@H]2CS[C@H]3CSCC[C@@H]23)CN1:

conformer	shape	relative energy (kcal/mol)
1	C2-C3-N4-C5 169°; C3-N4-C5-C6 180°; N4-C5-C6-C7 -176°	0.00
2	C2-C3-N4-C5 76°; C3-N4-C5-C6 -169°; N4-C5-C6-C7 66°	0.43
3	C2-C3-N4-C5 175°; C3-N4-C5-C6 -176°; N4-C5-C6-C7 -175°	1.13
4	C2-C3-N4-C5 172°; C3-N4-C5-C6 -59°; N4-C5-C6-C7 -174°	1.66
5	C2-C3-N4-C5 61°; C3-N4-C5-C6 -180°; N4-C5-C6-C7 -176°	2.33

C1C[C@H](NC[C@H]2CS[C@@H]3CSCC[C@H]23)CN1:

conformer	shape	relative energy (kcal/mol)
1	C2-C3-N4-C5 -178°; C3-N4-C5-C6 -176°; N4-C5-C6-C7 56°; S8 on C9 equatorial; C6 on C14 axial	0.00
2	C2-C3-N4-C5 179°; C3-N4-C5-C6 -176°; N4-C5-C6-C7 -72°; S8 on C9 equatorial; C6 on C14 axial	0.08
3	C2-C3-N4-C5 175°; C3-N4-C5-C6 -177°; N4-C5-C6-C7 -178°; S8 on C9 axial; C6 on C14 equatorial	0.45
4	C2-C3-N4-C5 81°; C3-N4-C5-C6 -173°; N4-C5-C6-C7 69°; S8 on C9 axial; C6 on C14 equatorial	0.54
5	C2-C3-N4-C5 -177°; C3-N4-C5-C6 -77°; N4-C5-C6-C7 160°; S8 on C9 equatorial; C6 on C14 axial	0.55

C1C[C@H](NC[C@@H]2CS[C@H]3CSCC[C@H]23)CN1:

conformer	shape	relative energy (kcal/mol)
1	C2-C3-N4-C5 174°; C3-N4-C5-C6 180°; N4-C5-C6-C7 -66°; S8 on C9 equatorial; C6 on C14 equatorial	0.00
2	C2-C3-N4-C5 61°; C3-N4-C5-C6 172°; N4-C5-C6-C7 -66°; S8 on C9 equatorial; C6 on C14 equatorial	0.82
3	C2-C3-N4-C5 -179°; C3-N4-C5-C6 -52°; N4-C5-C6-C7 -55°; S8 on C9 equatorial; C6 on C14 equatorial	1.29
4	C2-C3-N4-C5 65°; C3-N4-C5-C6 70°; N4-C5-C6-C7 176°; S8 on C9 equatorial; C6 on C14 equatorial	1.89
5	C2-C3-N4-C5 176°; C3-N4-C5-C6 -173°; N4-C5-C6-C7 -152°; S8 on C9 equatorial; C6 on C14 equatorial	1.93